# Calculated enthalpies of homolysis (gas phase, 298.15 K, ±0.5 kcal/mol)

## CC(C)(C=O)CCN

bond: radicals formed | enthalpy of homolysis (kcal/mol)
C-C: methyl radical ([CH3]) + C[C](C=O)CCN | 76.2
C-C: C[C](C)CCN + formyl radical ([CH]=O) | 81.4
C-C: C[C](C)C=O + [CH2]CN | 75.8
C-C: [CH2]C(C)(C)C=O + [CH2]N | 81.8
C-N: [CH2]CC(C)(C)C=O + amino radical ([NH2]) | 85.4
C-H: [CH2]C(C)(C=O)CCN + hydrogen atom ([H]) | 101.6
C-H: CC(C)([C]=O)CCN + hydrogen atom ([H]) | 88.8
C-H: CC(C)([CH]CN)C=O + hydrogen atom ([H]) | 99.3
C-H: CC(C)(C=O)C[CH]N + hydrogen atom ([H]) | 91.8
N-H: CC(C)(C=O)CC[NH] + hydrogen atom ([H]) | 99.7

## CC(C)(C=O)CCO

C-C: methyl radical ([CH3]) + C[C](C=O)CCO | 76.0
C-C: C[C](C)CCO + formyl radical ([CH]=O) | 82.1
C-C: C[C](C)C=O + [CH2]CO | 76.5
C-C: [CH2]C(C)(C)C=O + [CH2]O | 86.8
C-O: [CH2]CC(C)(C)C=O + hydroxyl radical ([OH]) | 94.7
C-H: [CH2]C(C)(C=O)CCO + hydrogen atom ([H]) | 101.4
C-H: CC(C)([C]=O)CCO + hydrogen atom ([H]) | 89.7
C-H: CC(C)([CH]CO)C=O + hydrogen atom ([H]) | 99.4
C-H: CC(C)(C=O)C[CH]O + hydrogen atom ([H]) | 92.5
O-H: CC(C)(C=O)CC[O] + hydrogen atom ([H]) | 106.0

## CC(C)(C=O)CCl

C-C: methyl radical ([CH3]) + C[C](C=O)CCl | 78.2
C-C: C[C](C)CCl + formyl radical ([CH]=O) | 78.3
C-C: C[C](C)C=O + [CH2]Cl | 74.6
C-Cl: [CH2]C(C)(C)C=O + chlorine atom ([Cl]) | 84.3
C-H: [CH2]C(C)(C=O)CCl + hydrogen atom ([H]) | 102.0
C-H: CC(C)([C]=O)CCl + hydrogen atom ([H]) | 89.5
C-H: CC(C)([CH]Cl)C=O + hydrogen atom ([H]) | 98.0

## CC(C)(C=O)CF

C-C: methyl radical ([CH3]) + C[C](C=O)CF | 79.3
C-C: C[C](C)CF + formyl radical ([CH]=O) | 80.5
C-C: C[C](C)C=O + [CH2]F | 77.6
C-F: [CH2]C(C)(C)C=O + fluorine atom ([F]) | 112.2
C-H: [CH2]C(C)(C=O)CF + hydrogen atom ([H]) | 102.2
C-H: CC(C)([C]=O)CF + hydrogen atom ([H]) | 89.6
C-H: CC(C)([CH]F)C=O + hydrogen atom ([H]) | 100.9

## CC(C)(C=O)CO

C-C: methyl radical ([CH3]) + C[C](C=O)CO | 79.1
C-C: C[C](C)CO + formyl radical ([CH]=O) | 83.2
C-C: C[C](C)C=O + [CH2]O | 74.9
C-O: [CH2]C(C)(C)C=O + hydroxyl radical ([OH]) | 95.9
C-H: [CH2]C(C)(C=O)CO + hydrogen atom ([H]) | 101.5
C-H: CC(C)([C]=O)CO + hydrogen atom ([H]) | 89.8
C-H: CC(C)([CH]O)C=O + hydrogen atom ([H]) | 96.7
O-H: CC(C)(C=O)C[O] + hydrogen atom ([H]) | 106.8

## CC(C)(C=O)C[N+](=O)[O-]

C-C: methyl radical ([CH3]) + C[C](C=O)C[N+](=O)[O-] | 78.7
C-C: C[C](C)C[N+](=O)[O-] + formyl radical ([CH]=O) | 78.9
C-C: C[C](C)C=O + [CH2][N+](=O)[O-] | 76.0
C-H: [CH2]C(C)(C=O)C[N+](=O)[O-] + hydrogen atom ([H]) | 102.5
C-H: CC(C)([C]=O)C[N+](=O)[O-] + hydrogen atom ([H]) | 90.2
C-H: CC(C)([CH][N+](=O)[O-])C=O + hydrogen atom ([H]) | 98.8
C-N: [CH2]C(C)(C)C=O + O=[N+][O-] | 60.7

## CC(C)(CBr)C(=O)O

C-C: methyl radical ([CH3]) + C[C](CBr)C(=O)O | 79.4
C-C: C[C](C)C(=O)O + [CH2]Br | 79.2
C-Br: [CH2]C(C)(C)C(=O)O + bromine atom ([Br]) | 71.4
C-C: C[C](C)CBr + O=[C]O | 84.2
C-O: CC(C)([C]=O)CBr + hydroxyl radical ([OH]) | 108.6
C-H: [CH2]C(C)(CBr)C(=O)O + hydrogen atom ([H]) | 102.2
C-H: CC(C)([CH]Br)C(=O)O + hydrogen atom ([H]) | 100.0
O-H: CC(C)(CBr)C([O])=O + hydrogen atom ([H]) | 109.8

## CC(C)(CBr)C1CC1

C-C: methyl radical ([CH3]) + C[C](CBr)C1CC1 | 80.4
C-C: C[C](C)C1CC1 + [CH2]Br | 85.6
C-Br: [CH2]C(C)(C)C1CC1 + bromine atom ([Br]) | 72.5
C-C: C[C](C)CBr + [CH]1CC1 | 90.6
C-H: [CH2]C(C)(CBr)C1CC1 + hydrogen atom ([H]) | 101.7
C-H: CC(C)([CH]Br)C1CC1 + hydrogen atom ([H]) | 99.3
C-H: CC(C)(CBr)[C]1CC1 + hydrogen atom ([H]) | 105.6
C-H: CC(C)(CBr)C1[CH]C1 + hydrogen atom ([H]) | 108.3